**Computed enthalpies of homolysis of SC=COCCCl (gas phase, 298.15 K, machine-learned potential, ±0.4 kcal/mol)**

| bond | radicals formed | enthalpy of homolysis (kcal/mol) |
| --- | --- | --- |
| C-O | [O]C=CS + [CH2]CCl | 52.3 |
| S-H | [S]C=COCCCl + hydrogen atom, [H] | 76.3 |
| C-Cl | [CH2]COC=CS + chlorine atom, [Cl] | 84.5 |
| C-C | [CH2]OC=CS + [CH2]Cl | 85.7 |
| C-S | sulfanyl radical, [SH] + [CH]=COCCCl | 87.2 |
| C-H | SC=CO[CH]CCl + hydrogen atom, [H] | 93.8 |
| C-H | SC=COC[CH]Cl + hydrogen atom, [H] | 98.3 |
| C-O | [CH]=CS + [O]CCCl | 99.8 |
| C-H | S[C]=COCCCl + hydrogen atom, [H] | 104.4 |
| C-H | SC=[C]OCCCl + hydrogen atom, [H] | 107.9 |